Reaction enthalpies from bond strengths (calculated, gas phase, 298.15 K, bond dissociation enthalpies in kJ/mol, machine-learned potential, ±2 kJ/mol)

C=CC(OC=CC(C)C)C(=C)C + hydrogen peroxide (OO) → C=CC(O)OC=CC(C)C + C=C(C)O: ΔH -260.0 kJ/mol
  broken: C-C in C=CC(OC=CC(C)C)C(=C)C 340.6, O-O in hydrogen peroxide (OO) 209.5
  formed: C-O in C=CC(O)OC=CC(C)C 351.3, C-O in C=C(C)O 458.8